Electron affinities of radicals, calculated (isolated molecules, 298.15 K, ±2 kJ/mol):

| radical | anion | electron affinity (kJ/mol) |
| --- | --- | --- |
| COc1ccc(C2OC2[CH]C(C)=O)cc1 | COc1ccc(C2OC2[CH-]C(C)=O)cc1 | 208 |
| [CH2]C(=O)CC1OC1c1ccc(OC)cc1 | [CH2-]C(=O)CC1OC1c1ccc(OC)cc1 | 212 |
| COc1ccc(C2O[C]2S(C)(=O)=O)cc1 | COc1ccc(C2O[C-]2S(C)(=O)=O)cc1 | 225 |
| [CH2]S(=O)(=O)C1OC1c1ccc(OC)cc1 | [CH2-]S(=O)(=O)C1OC1c1ccc(OC)cc1 | 242 |
| COc1ccc(C2O[C]2S(C)=O)cc1 | COc1ccc(C2O[C-]2S(C)=O)cc1 | 191 |
| [CH2]S(=O)C1OC1c1ccc(OC)cc1 | [CH2-]S(=O)C1OC1c1ccc(OC)cc1 | 204 |
| CP(C)C1OC1CC([O])=O | CP(C)C1OC1CC(=O)[O-] | 363 |
| [CH2]S(=O)(=O)C1OC1S | [CH2-]S(=O)(=O)C1OC1S | 263 |
| CS(=O)(=O)[C]1OC1S | CS(=O)(=O)[C-]1OC1S | 242 |
| CS(=O)(=O)C1OC1[S] | CS(=O)(=O)C1OC1[S-] | 295 |
| CSC1O[C]1C=O | CSC1O[C-]1C=O | 172 |